Distorted molecules, calculated positions (Å) and forces (kcal/mol/Å, ±0.2). Atoms in the order of the SMILES, hydrogens last

CC(=O)NC1CCN([N+](=O)[O-])CC1

Energy above the relaxed shape: 37.6 kcal/mol

atom x y z Fx Fy Fz
C1 -0.079 -1.790 -3.637 24.6 85.5 3.4
C2 -0.413 -1.593 -2.151 -101.0 -84.8 -1.5
O3 -1.436 -2.229 -1.661 77.6 52.4 -29.2
N4 0.373 -0.819 -1.423 -26.7 -3.8 48.4
C5 0.045 -0.518 0.002 14.2 -42.7 -10.5
C6 1.289 -0.074 0.713 10.2 -46.1 42.3
C7 0.945 0.205 2.217 37.5 41.4 -61.2
N8 -0.055 1.219 2.271 -87.7 30.7 2.8
N9 0.249 2.556 1.961 143.7 -106.1 66.0
O10 -0.573 3.309 1.683 -72.0 70.3 -30.9
O11 1.470 2.727 2.189 -17.1 35.7 -18.8
C12 -1.305 0.873 1.613 -17.0 -112.5 -1.1
C13 -1.006 0.490 0.144 -70.4 54.0 -34.7
H14 -0.081 -2.803 -3.944 -3.9 -19.8 -2.2
H15 0.971 -1.324 -3.773 -34.2 -21.1 -5.5
H16 -0.792 -1.144 -4.276 23.2 -28.3 24.3
H17 1.049 -0.299 -1.890 29.0 22.3 -12.8
H18 -0.350 -1.480 0.466 14.7 22.5 -17.1
H19 2.010 -0.922 0.708 -3.5 16.3 -4.3
H20 1.729 0.810 0.312 8.0 14.6 -11.2
H21 1.820 0.563 2.714 9.9 2.4 8.3
H22 0.593 -0.640 2.693 -22.4 -39.6 22.1
H23 -1.722 -0.139 2.110 26.4 47.5 -16.6
H24 -2.160 1.507 1.689 4.9 23.5 6.3
H25 -1.959 0.143 -0.406 29.9 8.9 24.2
H26 -0.751 1.461 -0.385 2.1 -22.9 9.4

Bond to hydrogen, length, relaxed length, force on H away from its neighbour:
C1–H14 1.058 1.087 19.6
C1–H15 1.157 1.088 -38.9
C1–H16 1.155 1.088 -43.6
N4–H17 0.972 1.004 38.2
C5–H18 1.139 1.092 -31.1
C6–H19 1.113 1.090 -14.7
C6–H20 1.066 1.094 19.6
C7–H21 1.068 1.083 12.8
C7–H22 1.032 1.091 50.3
C12–H23 1.202 1.090 -56.0
C12–H24 1.067 1.084 10.5
C13–H25 1.154 1.090 -38.9
C13–H26 1.135 1.094 -23.5

OC/C=C/[C@H]1C[C@H]1Cc1ccccc1

Energy above the relaxed shape: 13.7 kcal/mol

atom x y z Fx Fy Fz
O1 -1.966 -2.552 -0.189 9.4 25.1 9.9
C2 -2.715 -1.296 -0.133 29.1 -18.0 -4.4
C3 -2.061 -0.239 -0.919 22.7 3.6 -51.9
C4 -1.421 0.819 -0.420 -23.7 -4.2 57.7
C5 -0.645 1.804 -1.155 -6.7 -10.6 -11.9
C6 -0.408 3.161 -0.627 -36.7 54.2 54.7
C7 0.690 2.202 -0.627 56.3 -8.8 6.2
C8 1.216 1.606 0.706 22.4 -5.0 -45.5
C9 1.379 0.105 0.647 -7.8 -11.7 -14.9
C10 0.958 -0.688 1.712 9.1 19.4 6.4
C11 1.074 -2.064 1.653 -29.8 -11.5 40.1
C12 1.488 -2.675 0.506 12.7 -44.5 7.3
C13 1.926 -1.909 -0.546 10.2 -27.9 -40.7
C14 1.845 -0.556 -0.527 -12.7 33.1 50.0
H15 -1.051 -2.355 0.127 -24.5 -3.5 -8.8
H16 -2.802 -0.932 0.863 -2.7 0.9 26.0
H17 -3.684 -1.520 -0.499 -19.5 -8.3 -8.6
H18 -1.935 -0.410 -2.023 -7.8 0.6 24.5
H19 -1.528 0.959 0.717 7.9 -1.2 -38.8
H20 -0.736 1.770 -2.218 0.0 -6.9 -13.1
H21 -0.409 4.037 -1.283 0.7 -12.8 3.2
H22 -0.883 3.396 0.399 18.8 -9.2 -40.0
H23 1.493 2.384 -1.374 -16.7 -5.9 12.1
H24 0.545 1.846 1.482 -14.1 9.2 24.0
H25 2.210 2.049 0.898 -11.7 0.8 3.1
H26 0.581 -0.218 2.624 2.1 -2.4 -7.1
H27 0.720 -2.648 2.535 9.7 8.6 -20.4
H28 1.553 -3.781 0.475 -1.5 20.4 -2.4
H29 2.311 -2.418 -1.439 -5.1 6.2 8.1
H30 2.118 0.053 -1.337 9.7 10.3 -24.7

Bond to hydrogen, length, relaxed length, force on H away from its neighbour:
O1–H15 0.988 0.962 -26.2
C2–H16 1.064 1.094 24.9
C2–H17 1.060 1.089 22.6
C3–H18 1.124 1.085 -25.0
C4–H19 1.151 1.086 -39.2
C5–H20 1.067 1.082 13.3
C6–H21 1.094 1.080 -12.2
C6–H22 1.155 1.081 -45.1
C7–H23 1.112 1.082 -21.2
C8–H24 1.054 1.091 28.8
C8–H25 1.105 1.094 -9.7
C10–H26 1.093 1.083 -7.7
C11–H27 1.115 1.082 -23.7
C12–H28 1.108 1.081 -20.4
C13–H29 1.098 1.080 -11.3
C14–H30 1.050 1.082 27.6